**Calculated geometry and vibrations (gas phase, Å, at the energy minimum)**

CS(=O)(=O)N1CC[C@H](F)CC1=O, C6H10FNO3S

Frequencies (harmonic, cm-1): 45, 50, 109, 151, 198, 206, 228, 294, 310, 330, 365, 387, 400, 505, 516, 519, 562, 604, 651, 735, 791, 837, 873, 919, 982, 988, 992, 1010, 1046, 1092, 1131, 1173, 1183, 1207, 1258, 1275, 1327, 1353, 1362, 1381, 1398, 1403, 1418, 1436, 1454, 1458, 1475, 1482, 1530, 1759, 3058, 3060, 3067, 3068, 3092, 3118, 3135, 3163, 3169, 3198
Zero-point energy: 107.6 kcal/mol
Entropy at 298.15 K (vibrations below 60 cm^-1 counted as 60): 442.8 J/(mol K)
Rotational constants (GHz): 1.564, 0.615, 0.535

22
CS(=O)(=O)N1CC[C@H](F)CC1=O
H 1.707 2.618 1.392
O -2.777 -1.188 -0.372
C 0.385 0.969 1.791
H 1.284 0.114 -1.373
H -0.127 2.604 -0.317
O -1.341 -1.043 -2.380
H -1.406 -3.575 -1.100
C -0.339 -0.190 1.137
N -0.475 -0.152 -0.246
H 1.464 2.508 -1.077
O -0.825 -1.072 1.809
H -0.167 0.860 -2.035
F 2.487 0.896 0.732
C 0.755 1.975 -0.445
H -0.798 -2.970 0.476
H 0.873 0.584 2.683
H -0.394 1.663 2.116
H 0.229 -2.862 -1.001
C 0.382 0.672 -1.121
C -0.781 -2.838 -0.600
C 1.361 1.705 0.910
S -1.498 -1.279 -0.981

ONC[C@H](O)Oc1ncnc(Cl)n1, C5H7ClN4O3

Frequencies (harmonic, cm-1): 47, 52, 90, 101, 154, 175, 212, 226, 281, 316, 342, 422, 449, 459, 467, 522, 581, 648, 674, 714, 776, 836, 870, 882, 955, 1003, 1020, 1024, 1057, 1079, 1134, 1179, 1192, 1246, 1264, 1324, 1328, 1350, 1379, 1401, 1413, 1470, 1474, 1494, 1512, 1579, 1608, 3073, 3106, 3140, 3203, 3484, 3786, 3842
Zero-point energy: 90.7 kcal/mol
Entropy at 298.15 K (vibrations below 60 cm^-1 counted as 60): 459.9 J/(mol K)
Rotational constants (GHz): 1.307, 0.363, 0.303

20
ONC[C@H](O)Oc1ncnc(Cl)n1
C 1.516 -2.556 -2.217
C 0.517 1.772 1.443
C -0.661 -2.365 -1.852
O -0.768 -0.194 1.540
N -0.507 -1.384 -0.975
C -0.088 0.627 0.661
H -1.319 -0.780 1.011
N 0.287 -3.001 -2.513
O -1.356 3.098 1.070
N 1.826 -1.587 -1.373
Cl -2.278 -2.859 -2.147
C 0.767 -1.030 -0.781
O 1.041 -0.053 0.061
H -1.074 1.990 2.640
H 1.158 1.355 2.221
H 2.337 -3.043 -2.725
H -0.731 0.971 -0.148
N -0.474 2.604 2.098
H -1.316 4.047 1.204
H 1.121 2.388 0.782

C=Cc1coc(SC)n1, C6H7NOS

Frequencies (harmonic, cm-1): 70, 124, 126, 145, 183, 228, 318, 363, 477, 496, 584, 684, 696, 731, 742, 778, 940, 949, 990, 993, 1009, 1009, 1046, 1125, 1185, 1275, 1322, 1351, 1362, 1441, 1466, 1483, 1552, 1599, 1700, 3065, 3160, 3166, 3170, 3178, 3258, 3301
Zero-point energy: 75.5 kcal/mol
Entropy at 298.15 K (vibrations below 60 cm^-1 counted as 60): 393.8 J/(mol K)
Rotational constants (GHz): 2.840, 0.915, 0.695

16
C=Cc1coc(SC)n1
H 0.942 3.408 2.146
C -0.774 0.403 1.108
C 0.033 -1.712 -1.580
C 0.770 2.528 1.533
H 1.631 -0.381 -1.879
H 1.518 -1.801 -3.069
C 1.124 -1.274 -2.214
C -1.624 -1.393 0.304
O -1.792 -0.466 1.304
C -0.540 -1.044 -0.426
N 0.002 0.129 0.113
H 0.585 2.816 0.503
H 1.624 1.860 1.583
H -2.336 -2.194 0.264
S -0.687 1.728 2.223
H -0.475 -2.607 -1.915

N#CC/C=N/OC(=O)C[SiH3], C5H8N2O2Si

Frequencies (harmonic, cm-1): 19, 36, 50, 92, 103, 124, 164, 191, 328, 331, 359, 369, 496, 531, 554, 581, 624, 723, 819, 858, 878, 923, 937, 955, 964, 969, 980, 998, 1089, 1127, 1183, 1235, 1259, 1311, 1369, 1452, 1465, 1695, 1843, 2265, 2272, 2282, 2304, 3064, 3077, 3128, 3143, 3144
Zero-point energy: 78.1 kcal/mol
Entropy at 298.15 K (vibrations below 60 cm^-1 counted as 60): 458.8 J/(mol K)
Rotational constants (GHz): 2.465, 0.409, 0.372

18
N#CC/C=N/OC(=O)C[SiH3]
C 1.766 3.566 1.292
N 1.301 4.596 1.533
H -3.018 -2.552 0.755
N 1.131 0.285 0.479
C -1.045 -2.123 -1.119
H -3.028 -0.391 -0.316
C 2.343 2.262 0.960
O 0.398 -2.198 0.804
C -0.044 -1.613 -0.136
H -0.923 -1.631 -2.082
H 2.552 1.707 1.872
O 0.273 -0.310 -0.464
Si -2.809 -1.835 -0.513
H -3.737 -2.343 -1.539
H -0.890 -3.194 -1.234
H 3.286 2.431 0.439
C 1.418 1.461 0.094
H 1.027 1.885 -0.826

N#CC/C=N\OC(=O)C[SiH3], C5H8N2O2Si

Frequencies (harmonic, cm-1): 26, 56, 64, 84, 104, 132, 157, 196, 287, 350, 477, 478, 497, 538, 543, 603, 619, 696, 808, 823, 876, 883, 938, 962, 967, 970, 978, 991, 1070, 1123, 1187, 1230, 1256, 1310, 1361, 1446, 1449, 1692, 1832, 2267, 2276, 2278, 2307, 3068, 3089, 3107, 3161, 3202
Zero-point energy: 78.4 kcal/mol
Entropy at 298.15 K (vibrations below 60 cm^-1 counted as 60): 455.0 J/(mol K)
Rotational constants (GHz): 2.506, 0.466, 0.416

18
N#CC/C=N\OC(=O)C[SiH3]
C 2.176 0.114 -0.696
H -1.250 -1.190 2.008
O -0.255 -0.273 -0.875
H 1.189 2.012 1.065
H 3.570 1.635 1.092
H 2.555 2.837 -0.736
H 2.205 -0.694 0.029
Si 2.376 1.745 0.236
H -2.464 -1.524 -0.683
N -0.113 -0.617 0.481
H -2.711 0.133 -0.198
C -3.680 -1.281 1.008
C 0.927 0.084 -1.506
O 0.833 0.379 -2.661
C -2.542 -0.873 0.188
C -1.256 -0.907 0.965
H 3.004 0.025 -1.396
N -4.565 -1.605 1.677

O=C(O)[C@H]1O[C@H]2CCCN[C@]23SCCC[C@H]13, C11H17NO3S

Frequencies (harmonic, cm-1): 28, 55, 94, 124, 154, 170, 208, 211, 271, 278, 315, 334, 359, 388, 416, 452, 468, 500, 515, 551, 617, 643, 696, 707, 712, 737, 752, 762, 779, 850, 879, 896, 919, 928, 942, 954, 984, 1004, 1020, 1047, 1067, 1087, 1089, 1104, 1112, 1142, 1156, 1168, 1192, 1204, 1233, 1241, 1249, 1281, 1287, 1308, 1312, 1317, 1334, 1359, 1365, 1373, 1374, 1387, 1395, 1407, 1413, 1416, 1478, 1479, 1485, 1488, 1499, 1501, 1504, 1848, 3020, 3033, 3038, 3040, 3040, 3046, 3046, 3059, 3062, 3085, 3086, 3093, 3097, 3104, 3126, 3494, 3656
Zero-point energy: 176.6 kcal/mol
Entropy at 298.15 K (vibrations below 60 cm^-1 counted as 60): 487.8 J/(mol K)
Rotational constants (GHz): 0.627, 0.511, 0.342

33
O=C(O)[C@H]1O[C@H]2CCCN[C@]23SCCC[C@H]13
O -3.795 0.454 -0.291
H 1.003 1.909 0.289
H -2.143 0.503 2.186
N 0.232 -1.410 0.588
H 0.842 -2.605 2.167
C -0.516 0.860 -2.243
H -0.626 -0.715 -3.718
C 0.472 -0.150 -0.099
C 1.127 -1.655 1.717
H 0.135 1.722 -2.086
H 0.116 -0.468 3.197
H -1.719 2.129 -0.401
C 1.109 -0.531 2.744
H 0.665 0.444 -3.991
H -1.381 -0.697 -1.058
C 1.118 -1.075 -2.525
H -0.732 -1.447 0.902
H 0.608 -1.946 -2.115
S 1.961 -0.275 -1.142
C 0.142 -0.120 -3.219
H 1.815 -0.741 3.548
O -2.987 0.249 1.778
H 2.509 0.764 1.747
C 1.465 0.791 2.073
O -0.733 1.323 1.234
C 0.618 1.051 0.848
H 2.135 -1.773 1.314
H -1.451 1.233 -2.663
C -1.547 1.161 0.076
C -2.897 0.601 0.489
H 1.365 1.631 2.760
C -0.799 0.212 -0.896
H 1.889 -1.428 -3.207